Geometry and vibrations of C=CC/N=C\CNC(C)=O, C7H12N2O (calculated, isolated molecules, Å, at the energy minimum):

Harmonic vibrations (cm^-1): 9, 54, 62, 73, 108, 128, 198, 233, 296, 360, 414, 440, 481, 531, 608, 627, 638, 666, 869, 901, 942, 947, 987, 996, 1005, 1030, 1033, 1060, 1084, 1145, 1180, 1256, 1264, 1287, 1313, 1345, 1369, 1406, 1413, 1460, 1480, 1497, 1505, 1528, 1562, 1687, 1705, 1751, 3020, 3036, 3055, 3074, 3117, 3133, 3135, 3137, 3156, 3173, 3235, 3615
Zero-point energy: 5.072 eV
Entropy at 298.15 K (vibrations below 60 cm^-1 counted as 60): 448.7 J/(mol K)
Rotational constants (GHz): 1.927, 0.837, 0.623

22
C=CC/N=C\CNC(C)=O C7H12N2O
H -0.08 3.62 -0.16
C -0.02 -2.24 -0.49
H -1.60 0.23 2.17
H -0.11 -1.80 -2.64
C 0.64 2.91 0.25
N -0.25 0.71 0.70
H 1.91 -0.43 -2.76
C 0.48 -1.61 -1.75
C -0.98 -0.30 1.45
C 1.58 -0.85 -1.82
H 0.10 0.48 -0.21
H 1.38 3.48 0.81
C -0.07 1.97 1.18
N -1.45 -1.98 -0.34
O -0.47 2.32 2.28
H -0.30 -0.94 2.01
H -2.91 -0.94 0.56
H 0.59 -1.90 0.36
C -1.84 -1.12 0.51
H 0.09 -3.33 -0.57
H 1.13 2.40 -0.58
H 2.18 -0.66 -0.94